**Acidities, calculated (isolated molecules, 298.15 K, ±1.8 kJ/mol)**

C#CCCN[N+](=O)[O-]:

{"ion_formed": "C#CCC[N-][N+](=O)[O-]", "atom": "N", "deprotonation_enthalpy_kj_per_mol": 1414}
{"ion_formed": "[C-]#CCCN[N+](=O)[O-]", "atom": "C", "deprotonation_enthalpy_kj_per_mol": 1527}

C#CCCO ((2-hydroxyethyl)acetylene):

{"ion_formed": "C#CCC[O-]", "atom": "O", "deprotonation_enthalpy_kj_per_mol": 1555}
{"ion_formed": "[C-]#CCCO", "atom": "C", "deprotonation_enthalpy_kj_per_mol": 1559}